Heats of reaction (calculated, isolated molecules, 298.15 K, ±0.03 eV)

reaction: type, heat of reaction (eV)
Nc1ccnc(Cl)n1 + nitric acid (O[N+](=O)[O-]) -> Nc1cc([N+](=O)[O-])nc(Cl)n1 + water (O): nitration of the aromatic ring with nitric acid, -1.144
Nc1ccnc(Cl)n1 + chlorine (ClCl) -> Nc1nc(Cl)ncc1Cl + hydrogen chloride (Cl): chlorination of the aromatic ring, -1.231
Nc1ccnc(Cl)n1 + chlorine (ClCl) -> Nc1cc(Cl)nc(Cl)n1 + hydrogen chloride (Cl): chlorination of the aromatic ring, -1.311
Nc1ccnc(Cl)n1 + nitric acid (O[N+](=O)[O-]) -> Nc1nc(Cl)ncc1[N+](=O)[O-] + water (O): nitration of the aromatic ring with nitric acid, -1.265